**Heats of reaction (calculated, gas phase, 298.15 K, ±4 kJ/mol)**

reaction: heat of reaction (kJ/mol)
CN(C)C1CCN(c2ccccc2)C(=O)C1 + O[N+](=O)[O-] -> CN(C)C1CCN(c2ccc([N+](=O)[O-])cc2)C(=O)C1 + O: -130.0
CN(C)C1CCNC(=O)C1 + ClCl -> CN(C)C1CC(=O)NC(Cl)C1 + Cl: -136.1